Computed proton affinities (isolated molecules, 298.15 K, ±0.02 eV)

C[Si](C)(C)c1cccc2c(S)c(NC(F)F)cc(Cl)c12

ion formed: atom | proton affinity (eV)
C[Si](C)(C)c1cccc2c(S)c([NH2+]C(F)F)cc(Cl)c12: N | 8.877
C[Si](C)(C)c1cccc2c([SH2+])c(NC(F)F)cc(Cl)c12: S | 8.377

C[Si](C)(C)c1cccnc1CNc1ccc2n[nH]cc2c1

C[Si](C)(C)c1ccc[nH+]c1CNc1ccc2n[nH]cc2c1: N | 10.337
C[Si](C)(C)c1cccnc1C[NH2+]c1ccc2n[nH]cc2c1: N | 10.128
C[Si](C)(C)c1cccnc1CNc1ccc2[nH+][nH]cc2c1: N | 9.962

C[Si](C)(C)c1ccn(C(=O)O)c1

C[Si](C)(C)c1ccn(C(O)=[OH+])c1: O | 8.472

C[Si](C)(C)c1ccnn1C=Nc1cccc(C(=O)O)c1F

C[Si](C)(C)c1ccnn1C=[NH+]c1cccc(C(=O)O)c1F: N | 9.779
C[Si](C)(C)c1cc[nH+]n1C=Nc1cccc(C(=O)O)c1F: N | 9.699
C[Si](C)(C)c1ccnn1C=Nc1cccc(C(O)=[OH+])c1F: O | 8.903
C[Si](C)(C)c1ccnn1C=Nc1cccc(C(=O)[OH2+])c1F: O | 7.918

C[Si](C)(C)c1ccnnn1

C[Si](C)(C)c1ccnn[nH+]1: N | 9.506
C[Si](C)(C)c1ccn[nH+]n1: N | 9.494
C[Si](C)(C)c1cc[nH+]nn1: N | 9.327

C[Si](C)(C)c1ccns1

C[Si](C)(C)c1cc[nH+]s1: N | 9.469

C[Si](C)(C)c1cn[nH]n1

C[Si](C)(C)c1cn[nH][nH+]1: N | 9.095
C[Si](C)(C)c1c[nH+][nH]n1: N | 8.921

C[Si](C)(C)c1cnc(Nc2ccccc2)[nH]1

C[Si](C)(C)c1c[nH+]c(Nc2ccccc2)[nH]1: N | 10.407
C[Si](C)(C)c1cnc([NH2+]c2ccccc2)[nH]1: N | 9.179

C[Si](C)(C)c1cnccn1

C[Si](C)(C)c1cncc[nH+]1: N | 9.600
C[Si](C)(C)c1c[nH+]ccn1: N | 9.429

C[Si](C)(C)c1cnnc(Br)n1

C[Si](C)(C)c1cn[nH+]c(Br)n1: N | 9.314
C[Si](C)(C)c1c[nH+]nc(Br)n1: N | 9.164
C[Si](C)(C)c1cnnc(Br)[nH+]1: N | 9.053